Computed positions (Å), relaxed molecules. Atoms in the order of the SMILES, hydrogens last

atom x y z
C1 0.249 -2.173 1.257
O2 -0.452 -1.014 1.737
C3 -1.743 -1.206 1.968
O4 -2.333 -2.248 1.858
C5 -2.422 0.045 2.443
N6 -2.560 1.133 1.798
O7 -1.969 0.998 0.517
C8 -1.720 2.204 -0.056
O9 -1.861 3.270 0.463
C10 -1.253 2.035 -1.491
O11 -0.808 0.754 -1.852
C12 0.446 0.388 -1.449
C13 0.944 -0.778 -2.029
C14 2.212 -1.227 -1.699
C15 2.994 -0.523 -0.783
C16 2.485 0.630 -0.203
C17 1.212 1.097 -0.529
H18 -0.225 -2.542 0.352
H19 1.256 -1.832 1.049
H20 0.242 -2.951 2.017
H21 -2.907 0.020 3.409
H22 -0.496 2.799 -1.675
H23 -2.114 2.245 -2.124
H24 0.326 -1.305 -2.742
H25 2.594 -2.126 -2.161
H26 3.985 -0.870 -0.530
H27 3.077 1.184 0.512
H28 0.842 1.995 -0.056

Bonds of each atom but hydrogen, with their lengths:
C1: O2 1.437, H18 1.086, H19 1.083, H20 1.088
O2: C1 1.437, C3 1.325
C3: O2 1.325, O4 1.202, C5 1.501
O4: C3 1.202
C5: C3 1.501, N6 1.272, H21 1.081
N6: C5 1.272, O7 1.417
O7: N6 1.417, C8 1.358
C8: O7 1.358, O9 1.194, C10 1.519
O9: C8 1.194
C10: C8 1.519, O11 1.403, H22 1.091, H23 1.089
O11: C10 1.403, C12 1.367
C12: O11 1.367, C13 1.394, C17 1.391
C13: C12 1.394, C14 1.385, H24 1.081
C14: C13 1.385, C15 1.395, H25 1.081
C15: C14 1.395, C16 1.387, H26 1.080
C16: C15 1.387, C17 1.395, H27 1.081
C17: C12 1.391, C16 1.395, H28 1.080

Double bonds: C3=O4, C5=N6, C8=O9
Aromatic bonds: C12:C13, C12:C17, C13:C14, C14:C15, C15:C16, C16:C17

SMILES: COC(=O)/C=N\OC(=O)COc1ccccc1

atom x y z
C1 -2.100 3.101 -0.545
C2 -1.616 1.721 -0.879
O3 -1.484 1.276 -1.988
O4 -1.333 1.028 0.244
C5 -0.782 -0.295 0.037
C6 -1.021 -1.045 1.338
C7 -2.482 -1.198 1.638
C8 -3.014 -2.427 2.222
O9 -3.176 -2.154 0.827
C10 0.672 -0.211 -0.330
C11 1.582 0.455 0.488
C12 2.928 0.516 0.159
C13 3.400 -0.097 -1.005
N14 4.763 -0.091 -1.306
C15 2.491 -0.764 -1.827
C16 1.144 -0.809 -1.494
H17 -2.436 3.592 -1.450
H18 -1.283 3.667 -0.099
H19 -2.906 3.050 0.183
H20 -1.336 -0.771 -0.771
H21 -0.526 -0.519 2.156
H22 -0.568 -2.032 1.248
H23 -3.038 -0.281 1.793
H24 -2.331 -3.237 2.449
H25 -3.928 -2.397 2.801
H26 1.236 0.944 1.390
H27 3.621 1.037 0.807
H28 5.268 0.686 -0.913
H29 4.968 -0.198 -2.286
H30 2.841 -1.238 -2.735
H31 0.446 -1.305 -2.155

Bonds of each atom but hydrogen, with their lengths:
C1: C2 1.500, H17 1.083, H18 1.089, H19 1.087
C2: C1 1.500, O3 1.202, O4 1.350
O3: C2 1.202
O4: C2 1.350, C5 1.448
C5: O4 1.448, C6 1.521, C10 1.502, H20 1.089
C6: C5 1.521, C7 1.499, H21 1.091, H22 1.090
C7: C6 1.499, C8 1.461, O9 1.433, H23 1.084
C8: C7 1.461, O9 1.431, H24 1.084, H25 1.082
O9: C7 1.433, C8 1.431
C10: C5 1.502, C11 1.393, C16 1.391
C11: C10 1.393, C12 1.387, H26 1.083
C12: C11 1.387, C13 1.398, H27 1.082
C13: C12 1.398, N14 1.396, C15 1.395
N14: C13 1.396, H28 1.007, H29 1.007
C15: C13 1.395, C16 1.388, H30 1.082
C16: C10 1.391, C15 1.388, H31 1.082

Double bond: C2=O3
Aromatic bonds: C10:C11, C10:C16, C11:C12, C12:C13, C13:C15, C15:C16

SMILES: CC(=O)O[C@H](C[C@@H]1CO1)c1ccc(N)cc1

atom x y z
C1 -0.561 1.998 -1.084
S2 -2.110 1.154 -1.170
O3 -2.008 0.129 -2.172
O4 -3.134 2.154 -1.262
C5 -2.315 0.352 0.413
C6 -1.638 -1.012 0.525
C7 -0.135 -0.946 0.493
C8 0.571 -1.373 -0.632
C9 1.955 -1.267 -0.681
C10 2.647 -0.729 0.403
C11 4.075 -0.604 0.355
N12 5.228 -0.498 0.313
C13 1.951 -0.306 1.539
C14 0.570 -0.419 1.575
H15 -0.459 2.494 -2.047
H16 -0.601 2.733 -0.285
H17 0.245 1.284 -0.935
H18 -1.982 1.056 1.176
H19 -3.398 0.256 0.494
H20 -1.999 -1.644 -0.284
H21 -1.961 -1.460 1.467
H22 0.029 -1.764 -1.481
H23 2.500 -1.594 -1.554
H24 2.494 0.105 2.378
H25 0.034 -0.093 2.458

Bonds of each atom but hydrogen, with their lengths:
C1: S2 1.766, H15 1.088, H16 1.086, H17 1.087
S2: C1 1.766, O3 1.437, O4 1.434, C5 1.786
O3: S2 1.437
O4: S2 1.434
C5: S2 1.786, C6 1.527, H18 1.090, H19 1.090
C6: C5 1.527, C7 1.505, H20 1.088, H21 1.092
C7: C6 1.505, C8 1.395, C14 1.395
C8: C7 1.395, C9 1.389, H22 1.080
C9: C8 1.389, C10 1.394, H23 1.080
C10: C9 1.394, C11 1.434, C13 1.398
C11: C10 1.434, N12 1.159
N12: C11 1.159
C13: C10 1.398, C14 1.386, H24 1.081
C14: C7 1.395, C13 1.386, H25 1.083

Double bonds: S2=O3, S2=O4
Triple bond: C11#N12
Aromatic bonds: C7:C8, C7:C14, C8:C9, C9:C10, C10:C13, C13:C14

SMILES: CS(=O)(=O)CCc1ccc(C#N)cc1

atom x y z
C1 2.898 -0.826 -0.683
C2 1.736 0.067 -0.238
C3 2.221 1.203 0.664
C4 0.626 -0.774 0.357
C5 -0.646 -0.977 -0.422
C6 -1.705 0.141 -0.319
C7 -2.105 0.349 1.139
C8 -2.925 -0.321 -1.114
C9 -1.210 1.460 -0.906
N10 0.668 -1.423 1.461
O11 1.883 -1.244 2.157
H12 3.655 -0.223 -1.185
H13 2.558 -1.592 -1.380
H14 3.354 -1.316 0.173
H15 1.313 0.519 -1.136
H16 1.388 1.780 1.066
H17 2.797 0.820 1.500
H18 2.851 1.878 0.086
H19 -0.386 -1.115 -1.477
H20 -1.104 -1.903 -0.072
H21 -2.903 1.090 1.208
H22 -2.460 -0.582 1.582
H23 -1.263 0.699 1.736
H24 -3.716 0.429 -1.071
H25 -2.669 -0.483 -2.163
H26 -3.321 -1.255 -0.713
H27 -0.888 1.335 -1.942
H28 -0.379 1.872 -0.335
H29 -2.016 2.196 -0.893
H30 1.747 -1.804 2.923

Bonds of each atom but hydrogen, with their lengths:
C1: C2 1.532, H12 1.090, H13 1.090, H14 1.087
C2: C1 1.532, C3 1.529, C4 1.514, H15 1.091
C3: C2 1.529, H16 1.090, H17 1.085, H18 1.089
C4: C2 1.514, C5 1.505, N10 1.281
C5: C4 1.505, C6 1.543, H19 1.095, H20 1.091
C6: C5 1.543, C7 1.526, C8 1.528, C9 1.526
C7: C6 1.526, H21 1.091, H22 1.090, H23 1.090
C8: C6 1.528, H24 1.091, H25 1.092, H26 1.091
C9: C6 1.526, H27 1.092, H28 1.089, H29 1.092
N10: C4 1.281, O11 1.412
O11: N10 1.412, H30 0.959

Double bond: C4=N10

SMILES: CC(C)/C(CC(C)(C)C)=N\O